Conformers (computed, isolated molecules, atoms numbered as in the SMILES, hydrogens last, ±0.4 kJ/mol):

C=Cc1cc(C(=O)OC)cc(CC)n1:

conformer	shape	energy above the lowest (kJ/mol)
1	C1-C2-C3-C4 -179°; C4-C5-C6-O7 179°; C5-C6-O8-C9 180°; C10-C11-C12-C13 -106°	0.00
2	C1-C2-C3-C4 180°; C4-C5-C6-O7 1°; C5-C6-O8-C9 -180°; C10-C11-C12-C13 108°	0.05
3	C1-C2-C3-C4 3°; C4-C5-C6-O7 179°; C5-C6-O8-C9 -180°; C10-C11-C12-C13 -105°	2.69
4	C1-C2-C3-C4 -180°; C4-C5-C6-O7 0°; C5-C6-O8-C9 180°; C10-C11-C12-C13 156°	2.81

CC(=O)NC[C@H](Br)OC(C)=O:

conformer	shape	energy above the lowest (kJ/mol)
1	C1-C2-N4-C5 173°; C2-N4-C5-C6 -76°; N4-C5-C6-Br7 -63°; C5-C6-O8-C9 -158°; C6-O8-C9-C10 -179°	0.00
2	C1-C2-N4-C5 -172°; C2-N4-C5-C6 88°; N4-C5-C6-Br7 62°; C5-C6-O8-C9 -82°; C6-O8-C9-C10 171°	0.02
3	C1-C2-N4-C5 -175°; C2-N4-C5-C6 78°; N4-C5-C6-Br7 -177°; C5-C6-O8-C9 -157°; C6-O8-C9-C10 -176°	1.84
4	C1-C2-N4-C5 175°; C2-N4-C5-C6 -118°; N4-C5-C6-Br7 61°; C5-C6-O8-C9 -155°; C6-O8-C9-C10 -176°	6.50
5	C1-C2-N4-C5 -178°; C2-N4-C5-C6 68°; N4-C5-C6-Br7 166°; C5-C6-O8-C9 49°; C6-O8-C9-C10 176°	9.31

CN[C@H]1CCc2cc(C(=O)F)ccc2C1:

conformer	shape	energy above the lowest (kJ/mol)
1	C1-N2-C3-C4 170°; C7-C8-C9-O10 0°	0.00
2	C1-N2-C3-C4 76°; C7-C8-C9-O10 0°	0.38
3	C1-N2-C3-C4 69°; C7-C8-C9-O10 0°	0.42
4	C1-N2-C3-C4 174°; C7-C8-C9-O10 -180°	3.58
5	C1-N2-C3-C4 166°; C7-C8-C9-O10 -180°	3.84

Cc1cncnc1/C=N/c1c[nH]cc1S(=O)(=O)Nc1ncno1:

conformer	shape	energy above the lowest (kJ/mol)
1	N6-C7-C8-N9 173°; C8-N9-C10-C11 32°; C13-C14-S15-O16 10°; C14-S15-N18-C19 -50°; S15-N18-C19-N20 152°	0.00
2	N6-C7-C8-N9 -171°; C8-N9-C10-C11 -33°; C13-C14-S15-O16 -7°; C14-S15-N18-C19 52°; S15-N18-C19-N20 21°	1.87
3	N6-C7-C8-N9 173°; C8-N9-C10-C11 35°; C13-C14-S15-O16 6°; C14-S15-N18-C19 -54°; S15-N18-C19-N20 -18°	1.89
4	N6-C7-C8-N9 173°; C8-N9-C10-C11 -36°; C13-C14-S15-O16 9°; C14-S15-N18-C19 -47°; S15-N18-C19-N20 145°	7.02

NC/C=C/C(C=O)C=O:

conformer	shape	energy above the lowest (kJ/mol)
1	H10-N1-C2-C3 175°; N1-C2-C3-C4 122°; C3-C4-C5-C6 -104°; C4-C5-C6-O7 -115°; C4-C5-C8-O9 -2°	0.00
2	H10-N1-C2-C3 -58°; N1-C2-C3-C4 0°; C3-C4-C5-C6 -133°; C4-C5-C6-O7 3°; C4-C5-C8-O9 116°	0.59
3	H10-N1-C2-C3 69°; N1-C2-C3-C4 -123°; C3-C4-C5-C6 91°; C4-C5-C6-O7 110°; C4-C5-C8-O9 125°	0.83
4	H10-N1-C2-C3 -60°; N1-C2-C3-C4 -1°; C3-C4-C5-C6 31°; C4-C5-C6-O7 -120°; C4-C5-C8-O9 -109°	1.00
5	H10-N1-C2-C3 172°; N1-C2-C3-C4 -7°; C3-C4-C5-C6 -114°; C4-C5-C6-O7 -113°; C4-C5-C8-O9 -123°	1.30

NC/C=C\C(C=O)C=O:

conformer	shape	energy above the lowest (kJ/mol)
1	H10-N1-C2-C3 -72°; N1-C2-C3-C4 -20°; C3-C4-C5-C6 -49°; C4-C5-C6-O7 -178°; C4-C5-C8-O9 11°	0.00
2	H10-N1-C2-C3 67°; N1-C2-C3-C4 -116°; C3-C4-C5-C6 -64°; C4-C5-C6-O7 -173°; C4-C5-C8-O9 2°	2.68
3	H10-N1-C2-C3 -176°; N1-C2-C3-C4 -65°; C3-C4-C5-C6 -140°; C4-C5-C6-O7 3°; C4-C5-C8-O9 113°	3.80
4	H10-N1-C2-C3 69°; N1-C2-C3-C4 -95°; C3-C4-C5-C6 -140°; C4-C5-C6-O7 -100°; C4-C5-C8-O9 -90°	6.79
5	H10-N1-C2-C3 -58°; N1-C2-C3-C4 -53°; C3-C4-C5-C6 145°; C4-C5-C6-O7 -4°; C4-C5-C8-O9 -123°	6.97